## Calculated bond dissociation enthalpies (isolated molecules, 298.15 K, some bonds left out, machine-learned potential, ±2 kJ/mol)

### Oc1[nH]c(Sc2cc(Cl)ccc2F)cc1CN=Cn1cncn1

bond: radicals formed | bond dissociation enthalpy (kJ/mol)
- C-O: hydroxyl radical ([OH]) + Fc1ccc(Cl)cc1Sc1cc(CN=Cn2cncn2)[c][nH]1 | 504
- C-S: Oc1[nH][c]cc1CN=Cn1cncn1 + Fc1ccc(Cl)cc1[S] | 385
- C-S: Oc1[nH]c([S])cc1CN=Cn1cncn1 + Fc1[c]cc(Cl)cc1 | 297
- C-Cl: Oc1[nH]c(Sc2c[c]ccc2F)cc1CN=Cn1cncn1 + chlorine atom ([Cl]) | 405
- C-F: Oc1[nH]c(Sc2[c]ccc(Cl)c2)cc1CN=Cn1cncn1 + fluorine atom ([F]) | 526
- C-C: Oc1[c]cc(Sc2cc(Cl)ccc2F)[nH]1 + [CH2]N=Cn1cncn1 | 421
- C-N: [CH2]c1cc(Sc2cc(Cl)ccc2F)[nH]c1O + [N]=Cn1cncn1 | 309
- C-N: [CH]=NCc1cc(Sc2cc(Cl)ccc2F)[nH]c1O + C1=NC=N[N]1 | 421
- O-H: [O]c1[nH]c(Sc2cc(Cl)ccc2F)cc1CN=Cn1cncn1 + hydrogen atom ([H]) | 299
- N-H: OC1=C(CN=Cn2cncn2)C=C(Sc2cc(Cl)ccc2F)[N]1 + hydrogen atom ([H]) | 343
- C-H: Oc1[nH]c(Sc2[c]c(Cl)ccc2F)cc1CN=Cn1cncn1 + hydrogen atom ([H]) | 484
- C-H: Oc1[nH]c(Sc2cc(Cl)[c]cc2F)cc1CN=Cn1cncn1 + hydrogen atom ([H]) | 482
- C-H: Oc1[nH]c(Sc2cc(Cl)c[c]c2F)cc1CN=Cn1cncn1 + hydrogen atom ([H]) | 482
- C-H: Oc1[nH]c(Sc2cc(Cl)ccc2F)[c]c1CN=Cn1cncn1 + hydrogen atom ([H]) | 501
- C-H: Oc1[nH]c(Sc2cc(Cl)ccc2F)cc1[CH]N=Cn1cncn1 + hydrogen atom ([H]) | 308
- C-H: Oc1[nH]c(Sc2cc(Cl)ccc2F)cc1CN=[C]n1cncn1 + hydrogen atom ([H]) | 434
- C-H: Oc1[nH]c(Sc2cc(Cl)ccc2F)cc1CN=Cn1[c]ncn1 + hydrogen atom ([H]) | 497
- C-H: Oc1[nH]c(Sc2cc(Cl)ccc2F)cc1CN=Cn1cn[c]n1 + hydrogen atom ([H]) | 499

### Oc1cc(CSc2ccccc2Cl)cc2nncnc12

- C-O: hydroxyl radical ([OH]) + Clc1ccccc1SCc1c[c]c2ncnnc2c1 | 489
- C-C: Oc1c[c]cc2nncnc12 + [CH2]Sc1ccccc1Cl | 420
- C-S: [CH2]c1cc(O)c2ncnnc2c1 + [S]c1ccccc1Cl | 241
- C-S: Oc1cc(C[S])cc2nncnc12 + Clc1[c]cccc1 | 380
- C-Cl: Oc1cc(CSc2[c]cccc2)cc2nncnc12 + chlorine atom ([Cl]) | 406
- O-H: [O]c1cc(CSc2ccccc2Cl)cc2nncnc12 + hydrogen atom ([H]) | 383
- C-H: Oc1[c]c(CSc2ccccc2Cl)cc2nncnc12 + hydrogen atom ([H]) | 484
- C-H: Oc1cc([CH]Sc2ccccc2Cl)cc2nncnc12 + hydrogen atom ([H]) | 355
- C-H: Oc1cc(CSc2[c]cccc2Cl)cc2nncnc12 + hydrogen atom ([H]) | 475
- C-H: Oc1cc(CSc2c[c]ccc2Cl)cc2nncnc12 + hydrogen atom ([H]) | 475
- C-H: Oc1cc(CSc2cc[c]cc2Cl)cc2nncnc12 + hydrogen atom ([H]) | 474
- C-H: Oc1cc(CSc2ccc[c]c2Cl)cc2nncnc12 + hydrogen atom ([H]) | 478
- C-H: Oc1cc(CSc2ccccc2Cl)[c]c2nncnc12 + hydrogen atom ([H]) | 488
- C-H: Oc1cc(CSc2ccccc2Cl)cc2nn[c]nc12 + hydrogen atom ([H]) | 465

### Oc1cc(Cl)[nH]c1Cl

- C-O: hydroxyl radical ([OH]) + Clc1[c]cc(Cl)[nH]1 | 479
- C-Cl: Oc1c[c][nH]c1Cl + chlorine atom ([Cl]) | 424
- C-Cl: Oc1[c][nH]c(Cl)c1 + chlorine atom ([Cl]) | 399
- O-H: [O]c1cc(Cl)[nH]c1Cl + hydrogen atom ([H]) | 329
- C-H: Oc1[c]c(Cl)[nH]c1Cl + hydrogen atom ([H]) | 511
- N-H: OC1=C(Cl)[N]C(Cl)=C1 + hydrogen atom ([H]) | 332

### Oc1cc(Cl)c(CNC2CCCNC2)s1

- C-O: hydroxyl radical ([OH]) + Clc1c[c]sc1CNC1CCCNC1 | 462
- C-Cl: Oc1c[c]c(CNC2CCCNC2)s1 + chlorine atom ([Cl]) | 408
- C-C: Oc1cc(Cl)[c]s1 + [CH2]NC1CCCNC1 | 427
- C-N: [CH2]c1sc(O)cc1Cl + [NH]C1CCCNC1 | 281
- C-N: [NH]Cc1sc(O)cc1Cl + [CH]1CCCNC1 | 356
- O-H: [O]c1cc(Cl)c(CNC2CCCNC2)s1 + hydrogen atom ([H]) | 295
- C-H: Oc1[c]c(Cl)c(CNC2CCCNC2)s1 + hydrogen atom ([H]) | 492
- C-H: Oc1cc(Cl)c([CH]NC2CCCNC2)s1 + hydrogen atom ([H]) | 332
- N-H: Oc1cc(Cl)c(C[N]C2CCCNC2)s1 + hydrogen atom ([H]) | 399
- C-H: Oc1cc(Cl)c(CN[C]2CCCNC2)s1 + hydrogen atom ([H]) | 386
- C-H: Oc1cc(Cl)c(CNC2[CH]CCNC2)s1 + hydrogen atom ([H]) | 416
- C-H: Oc1cc(Cl)c(CNC2C[CH]CNC2)s1 + hydrogen atom ([H]) | 416
- C-H: Oc1cc(Cl)c(CNC2CC[CH]NC2)s1 + hydrogen atom ([H]) | 385
- N-H: Oc1cc(Cl)c(CNC2CCC[N]C2)s1 + hydrogen atom ([H]) | 399
- C-H: Oc1cc(Cl)c(CNC2[CH]NCCC2)s1 + hydrogen atom ([H]) | 392

### Oc1cc(F)co1

- C-O: hydroxyl radical ([OH]) + Fc1c[c]oc1 | 496
- C-F: Oc1c[c]co1 + fluorine atom ([F]) | 533
- O-H: [O]c1cc(F)co1 + hydrogen atom ([H]) | 282
- C-H: Oc1[c]c(F)co1 + hydrogen atom ([H]) | 515

### Oc1cc[nH]c1

- C-O: hydroxyl radical ([OH]) + [c]1cc[nH]c1 | 470
- O-H: [O]c1cc[nH]c1 + hydrogen atom ([H]) | 331
- C-H: Oc1[c]c[nH]c1 + hydrogen atom ([H]) | 501
- C-H: Oc1c[c][nH]c1 + hydrogen atom ([H]) | 500
- N-H: OC1=C[N]C=C1 + hydrogen atom ([H]) | 370
- C-H: Oc1[c][nH]cc1 + hydrogen atom ([H]) | 484